Geometry, calculated (gas phase, Å, at the energy minimum)

O=C(Nc1nc(O)nc2cnncc12)c1cncnc1CCO, C13H11N7O3

34
O=C(Nc1nc(O)nc2cnncc12)c1cncnc1CCO C13H11N7O3
H 0.87 -0.15 0.49
H -2.85 -0.38 1.19
H 1.91 -5.41 -1.33
O 0.94 4.33 0.52
N 0.13 -4.60 -0.69
H -3.79 4.33 1.52
N -1.25 3.90 0.91
O -1.89 -0.91 -0.85
N -0.13 -0.05 0.35
C 1.36 -2.22 -1.26
H 3.95 -1.52 -0.71
C 2.11 -0.98 -1.67
N -4.18 1.08 1.62
H 3.77 0.22 -1.03
C -2.99 0.69 1.24
H -1.52 -3.51 -0.10
H 0.55 5.20 0.67
C 0.08 -2.21 -0.71
H 3.31 -0.08 1.16
H 1.45 -0.12 -1.74
C -0.59 1.25 0.55
C -0.05 3.45 0.64
C -0.75 -1.00 -0.43
C 3.25 -0.68 -0.71
C -2.19 2.94 1.07
N 0.33 2.17 0.45
N -4.46 2.41 1.69
O 2.68 -0.51 0.58
C 1.37 -4.49 -1.16
C -0.51 -3.46 -0.48
C -3.52 3.29 1.43
N 2.01 -3.37 -1.48
H 2.54 -1.17 -2.66
C -1.93 1.57 0.91

Rotational constants (GHz): 0.477, 0.170, 0.131

C/C(=C/OC(F)(F)F)B(O)O, C4H6BF3O3

17
C/C(=C/OC(F)(F)F)B(O)O C4H6BF3O3
O -0.75 1.37 -0.15
H -0.14 0.30 -1.84
H 2.19 -1.85 -0.47
O 1.11 -1.71 2.15
C 0.46 -0.67 -0.02
O -0.12 0.27 2.33
B 0.46 -0.67 1.55
H -0.54 0.97 1.83
H 1.07 -1.69 -1.83
H 0.69 -2.75 -0.46
F -1.99 3.13 -0.23
F -0.66 2.75 -1.88
F -2.41 1.54 -1.62
C -0.12 0.28 -0.76
H 1.07 -1.64 3.10
C -1.45 2.18 -0.97
C 1.14 -1.80 -0.74

Rotational constants (GHz): 2.069, 0.580, 0.493

O[C@H]([C@@H]1CNCO1)N1CCCSC1, C8H16N2O2S

29
O[C@H]([C@@H]1CNCO1)N1CCCSC1 C8H16N2O2S
H -0.73 -1.56 -0.76
C 1.84 -1.72 -2.27
C 0.48 -0.56 0.72
C -2.18 2.91 1.16
O 1.76 0.03 0.74
H 2.87 -1.50 -1.95
C -0.58 1.01 2.17
N 1.37 -3.02 -1.81
H -2.08 2.80 -0.98
C -2.04 2.12 -0.13
C 1.04 -2.76 -0.41
C 0.33 -1.43 -0.53
H 1.95 0.26 -0.18
H -0.41 0.26 2.94
H 1.76 -1.63 -3.35
H 0.11 2.06 -0.16
H -2.87 1.42 -0.22
N -0.62 0.37 0.87
H -0.66 0.83 -1.16
H -3.13 3.44 1.20
C -0.73 1.35 -0.20
H 0.44 -1.21 1.59
H 0.40 -3.54 -0.01
O 0.96 -0.79 -1.65
H 0.23 1.76 2.23
H 2.09 -3.73 -1.91
H -1.38 3.65 1.24
S -2.13 1.82 2.60
H 1.92 -2.65 0.23

Rotational constants (GHz): 1.822, 0.351, 0.328

C[C@H]1C[C@@H](/C(Cl)=N\O)CCS1, C7H12ClNOS

23
C[C@H]1C[C@@H](/C(Cl)=N\O)CCS1 C7H12ClNOS
C -0.83 1.52 -0.10
Cl 0.06 1.36 3.00
C 0.76 -0.41 0.39
H 0.29 -1.37 -1.48
H 3.20 -0.65 -0.90
O -2.62 -1.14 1.94
H 2.62 -1.53 -2.32
C -0.65 1.39 -1.60
H -1.37 -0.53 0.21
H -1.39 0.70 -2.02
S 1.00 0.83 -2.07
H 0.84 -1.35 0.94
N -1.84 -0.29 2.74
H -1.83 1.90 0.12
H 2.48 -2.25 -0.71
H -3.24 -1.49 2.57
H -0.78 2.35 -2.09
C 1.05 -0.69 -1.08
H 1.52 0.27 0.78
C -0.64 0.17 0.61
C -0.94 0.29 2.07
H -0.11 2.24 0.29
C 2.42 -1.32 -1.27

Rotational constants (GHz): 1.260, 0.474, 0.470

O=S(=O)(N[C@H]1CC[C@@H]2OCOCC[C@@H]2N1)c1ccccc1, C14H20N2O4S

41
O=S(=O)(N[C@H]1CC[C@@H]2OCOCC[C@@H]2N1)c1ccccc1 C14H20N2O4S
C -0.99 0.83 1.43
H -0.62 -1.71 -1.37
H 0.80 -1.81 -3.88
O -1.70 0.62 4.63
H -0.88 2.14 -1.67
C 1.64 -1.30 -3.44
H 3.02 -2.93 -3.63
C -1.35 0.27 -0.91
O 0.15 2.06 -3.87
C -0.91 1.56 3.90
H -0.96 2.47 4.49
H 0.04 -0.84 2.33
H 2.40 1.74 -2.12
O -1.93 -0.94 2.89
N -1.82 1.02 0.24
H -2.17 -1.30 4.85
N -0.50 1.20 -1.68
C 2.88 -1.91 -3.29
S -0.07 0.82 -3.21
C -0.95 -0.64 1.90
H -2.54 1.79 2.57
H -0.48 -1.00 4.32
H 0.47 -0.75 -0.38
H -1.18 2.81 2.18
C 3.94 -1.22 -2.72
C 2.55 0.72 -2.44
H -2.78 0.78 0.45
O -0.97 -0.16 -3.75
C 3.78 0.10 -2.30
H 0.13 1.23 3.87
C 1.49 0.01 -3.01
H 4.60 0.63 -1.86
H -2.27 -1.69 0.60
C -1.45 1.81 2.50
C -0.58 -1.00 -0.54
H -2.23 -0.00 -1.50
H 0.03 1.10 1.14
C -1.53 -0.70 4.21
H 4.90 -1.70 -2.61
C -1.19 -1.58 0.73
H -0.79 -2.57 0.95

Rotational constants (GHz): 0.539, 0.152, 0.140

C/C=N/C(=O)CBr, C4H6BrNO

13
C/C=N/C(=O)CBr C4H6BrNO
H 0.01 0.43 -3.13
N -0.38 0.47 -0.02
C 0.58 0.67 -2.22
C -0.24 -0.19 2.33
H 0.02 -1.19 -1.16
H 0.52 1.74 -2.03
C 0.04 -0.10 -1.08
H -0.14 0.85 2.60
Br 1.56 -0.92 2.21
H 1.61 0.39 -2.41
H -0.77 -0.76 3.08
O -1.89 -1.05 0.84
C -0.92 -0.34 0.99

Rotational constants (GHz): 2.592, 1.026, 0.790